# Calculated enthalpies of homolysis (gas phase, 298.15 K, some bonds left out, ±0.6 kcal/mol)

## COCCC(C)S(C)(=O)=O

bond  radicals formed                enthalpy of homolysis (kcal/mol)
C-O   [CH3] + CC(CC[O])S(C)(=O)=O    84.6
C-O   C[O] + [CH2]CC(C)S(C)(=O)=O    86.7
C-C   [CH2]OC + [CH2]C(C)S(C)(=O)=O  86.1
C-C   [CH2]COC + C[CH]S(C)(=O)=O     90.8
C-C   COCC[CH]S(C)(=O)=O + [CH3]     89.7
C-S   C[CH]CCOC + C[S](=O)=O         71.9
C-S   COCCC(C)[S](=O)=O + [CH3]      70.4
C-H   [CH2]OCCC(C)S(C)(=O)=O + [H]   96.6
C-H   CO[CH]CC(C)S(C)(=O)=O + [H]    95.0
C-H   COC[CH]C(C)S(C)(=O)=O + [H]    98.7
C-H   COCC[C](C)S(C)(=O)=O + [H]     96.0
C-H   [CH2]C(CCOC)S(C)(=O)=O + [H]   101.5
C-H   [CH2]S(=O)(=O)C(C)CCOC + [H]   104.0

## COC(=O)C(N)C(=O)NCc1ccccc1

bond  radicals formed                       enthalpy of homolysis (kcal/mol)
C-O   C[O] + NC([C]=O)C(=O)NCc1ccccc1       101.4
C-C   CO[C]=O + N[CH]C(=O)NCc1ccccc1        80.1
C-N   COC(=O)[CH]C(=O)NCc1ccccc1 + [NH2]    79.0
C-C   COC(=O)[CH]N + O=[C]NCc1ccccc1        69.6
C-N   COC(=O)C(N)[C]=O + [NH]Cc1ccccc1      100.3
C-N   COC(=O)C(N)C([NH])=O + [CH2]c1ccccc1  87.2
C-C   [CH2]NC(=O)C(N)C(=O)OC + [c]1ccccc1   96.0
C-H   [CH2]OC(=O)C(N)C(=O)NCc1ccccc1 + [H]  100.0
C-H   COC(=O)[C](N)C(=O)NCc1ccccc1 + [H]    71.4
N-H   COC(=O)C([NH])C(=O)NCc1ccccc1 + [H]   102.0
N-H   COC(=O)C(N)C(=O)[N]Cc1ccccc1 + [H]    111.5
C-H   COC(=O)C(N)C(=O)N[CH]c1ccccc1 + [H]   82.1
C-H   COC(=O)C(N)C(=O)NCc1[c]cccc1 + [H]    112.5
C-H   COC(=O)C(N)C(=O)NCc1c[c]ccc1 + [H]    112.5
C-H   COC(=O)C(N)C(=O)NCc1cc[c]cc1 + [H]    112.8